Bond strengths, calculated (isolated molecules, 298.15 K, some bonds left out, ±0.7 kcal/mol):

Cc1ccoc1C(=O)NC(=O)C1CCCCC1S

bond: radicals formed | bond dissociation enthalpy (kcal/mol)
C-C: methyl radical, [CH3] + O=C(NC(=O)C1CCCCC1S)c1[c]cco1 | 113.0
C-C: Cc1[c]occ1 + O=[C]NC(=O)C1CCCCC1S | 112.1
C-N: Cc1ccoc1[C]=O + [NH]C(=O)C1CCCCC1S | 99.9
C-N: Cc1ccoc1C([NH])=O + O=[C]C1CCCCC1S | 101.1
C-C: Cc1ccoc1C(=O)N[C]=O + SC1[CH]CCCC1 | 87.5
C-S: Cc1ccoc1C(=O)NC(=O)C1[CH]CCCC1 + sulfanyl radical, [SH] | 74.4
C-H: [CH2]c1ccoc1C(=O)NC(=O)C1CCCCC1S + hydrogen atom, [H] | 89.4
C-H: Cc1[c]coc1C(=O)NC(=O)C1CCCCC1S + hydrogen atom, [H] | 120.2
C-H: Cc1c[c]oc1C(=O)NC(=O)C1CCCCC1S + hydrogen atom, [H] | 119.7
N-H: Cc1ccoc1C(=O)[N]C(=O)C1CCCCC1S + hydrogen atom, [H] | 115.3
C-H: Cc1ccoc1C(=O)NC(=O)[C]1CCCCC1S + hydrogen atom, [H] | 90.7
C-H: Cc1ccoc1C(=O)NC(=O)C1[CH]CCCC1S + hydrogen atom, [H] | 98.8
C-H: Cc1ccoc1C(=O)NC(=O)C1C[CH]CCC1S + hydrogen atom, [H] | 99.0
C-H: Cc1ccoc1C(=O)NC(=O)C1CC[CH]CC1S + hydrogen atom, [H] | 98.8
C-H: Cc1ccoc1C(=O)NC(=O)C1CCC[CH]C1S + hydrogen atom, [H] | 98.0
C-H: Cc1ccoc1C(=O)NC(=O)C1CCCC[C]1S + hydrogen atom, [H] | 93.8
S-H: Cc1ccoc1C(=O)NC(=O)C1CCCCC1[S] + hydrogen atom, [H] | 86.8

Cc1ccsc1C(=O)OC1CCC2(C(F)F)CCCNC2(O)S1

C-C: methyl radical, [CH3] + O=C(OC1CCC2(C(F)F)CCCNC2(O)S1)c1[c]ccs1 | 108.5
C-C: Cc1[c]scc1 + O=[C]OC1CCC2(C(F)F)CCCNC2(O)S1 | 113.4
C-O: Cc1ccsc1C([O])=O + OC12NCCCC1(C(F)F)CC[CH]S2 | 85.7
C-C: Cc1ccsc1C(=O)OC1CC[C]2CCCNC2(O)S1 + F[CH]F | 87.5
C-F: Cc1ccsc1C(=O)OC1CCC2([CH]F)CCCNC2(O)S1 + fluorine atom, [F] | 119.8
C-O: Cc1ccsc1C(=O)OC1CCC2(C(F)F)CCCN[C]2S1 + hydroxyl radical, [OH] | 88.7
C-H: [CH2]c1ccsc1C(=O)OC1CCC2(C(F)F)CCCNC2(O)S1 + hydrogen atom, [H] | 89.7
C-H: Cc1[c]csc1C(=O)OC1CCC2(C(F)F)CCCNC2(O)S1 + hydrogen atom, [H] | 115.8
C-H: Cc1c[c]sc1C(=O)OC1CCC2(C(F)F)CCCNC2(O)S1 + hydrogen atom, [H] | 117.2
C-H: Cc1ccsc1C(=O)O[C]1CCC2(C(F)F)CCCNC2(O)S1 + hydrogen atom, [H] | 94.4
C-H: Cc1ccsc1C(=O)OC1[CH]CC2(C(F)F)CCCNC2(O)S1 + hydrogen atom, [H] | 99.0
C-H: Cc1ccsc1C(=O)OC1C[CH]C2(C(F)F)CCCNC2(O)S1 + hydrogen atom, [H] | 99.2
C-H: Cc1ccsc1C(=O)OC1CCC2([C](F)F)CCCNC2(O)S1 + hydrogen atom, [H] | 101.7
C-H: Cc1ccsc1C(=O)OC1CCC2(C(F)F)[CH]CCNC2(O)S1 + hydrogen atom, [H] | 98.2
C-H: Cc1ccsc1C(=O)OC1CCC2(C(F)F)C[CH]CNC2(O)S1 + hydrogen atom, [H] | 99.2
C-H: Cc1ccsc1C(=O)OC1CCC2(C(F)F)CC[CH]NC2(O)S1 + hydrogen atom, [H] | 91.7
N-H: Cc1ccsc1C(=O)OC1CCC2(C(F)F)CCC[N]C2(O)S1 + hydrogen atom, [H] | 97.8

Cc1cn(C(=O)O)nn1

C-C: methyl radical, [CH3] + O=C(O)n1c[c]nn1 | 113.5
C-O: Cc1cn([C]=O)nn1 + hydroxyl radical, [OH] | 113.4
C-H: [CH2]c1cn(C(=O)O)nn1 + hydrogen atom, [H] | 92.9
C-H: Cc1[c]n(C(=O)O)nn1 + hydrogen atom, [H] | 123.3
O-H: Cc1cn(C([O])=O)nn1 + hydrogen atom, [H] | 114.9